Proton affinities of Nc1ccc(Cl)o1, computed (isolated molecules, 298.15 K, machine-learned potential, ±0.4 kcal/mol)

| ion formed | atom | proton affinity (kcal/mol) |
| --- | --- | --- |
| [NH3+]c1ccc(Cl)o1 | N | 199.8 |